Reaction energies, computed (gas phase, 298.15 K, ±0.02 eV)

reaction	type	heat of reaction (eV)
O=C(O)CNCCl + C ⇌ CC(=O)O + CNCCl	exchange of groups with methane	0.110
O=C(O)CNCCl + CO ⇌ COC(=O)CNCCl + O	esterification with methanol	-0.224
O=C(O)CNCCl + ClCl ⇌ O=C(O)C(Cl)NCCl + Cl	chlorination of a saturated carbon	-1.090
O=C(O)CNCCl + C ⇌ CCNCCl + O=CO	exchange of groups with methane	0.352